Heats of reaction (computed, gas phase, 298.15 K, ±3 kJ/mol):

reaction	ΔH (kJ/mol)	ΔG (kJ/mol)	log10 K
COC(=O)c1ncc(C=O)cn1 + O = COC(=O)c1ncc(C(O)O)cn1	-24	24	-4.1
COC(=O)c1ncc(C=O)cn1 + NO = COC(=O)c1ncc(C=NO)cn1 + O	-60	-54	9.5
COC(=O)c1ncc(C=O)cn1 + C = C=O + COC(=O)c1ncc(C)cn1	36	28	-4.9
COC(=O)c1ncc(C=O)cn1 + CN = CN=Cc1cnc(C(=O)OC)nc1 + O	-31	-25	4.4